## Computed geometry (gas phase, Å, at the energy minimum)

14
C6H4F3N
H -1.436 0.653 1.265
C 0.468 -0.337 2.473
N 0.111 0.270 3.394
C -1.224 0.858 0.227
F -0.838 1.446 -2.369
F 1.220 0.867 -2.114
H 1.021 -1.527 -0.660
C 0.913 -1.111 1.361
F -0.252 -0.607 -2.648
C 0.583 -0.871 0.081
H 1.565 -1.939 1.597
C -0.046 0.487 -1.899
H -1.805 1.621 -0.267
C -0.280 0.191 -0.442

Structure: C=C(/C=C\C#N)C(F)(F)F

22
C10H9NOSi
H -0.985 -2.457 0.542
C -1.610 0.234 2.159
H 0.488 -1.519 -0.777
C 0.644 1.426 0.898
H -1.794 -0.839 -2.011
H 0.126 2.008 1.649
Si -2.675 -1.407 -0.974
C -1.729 -1.663 0.637
C 3.646 1.758 -1.269
H 2.157 2.915 0.621
N 4.598 2.197 -1.761
C -1.063 -0.392 1.129
C 1.987 -0.032 -1.046
H -2.444 -2.016 1.382
H -3.786 -0.472 -0.714
C 0.147 0.169 0.518
H 2.511 -0.596 -1.804
C 0.840 -0.549 -0.461
C 2.467 1.218 -0.661
H -3.213 -2.699 -1.445
O -2.100 0.772 3.065
C 1.787 1.945 0.322

Structure: N#Cc1ccc(C(=C=O)C[SiH3])cc1

8
C2H3F2N
N -0.926 1.272 0.588
H -1.595 0.529 0.794
F 1.494 -1.073 0.250
C 0.103 0.789 0.032
F -0.669 -1.424 0.244
C 0.317 -0.669 -0.292
H 0.922 1.444 -0.253
H 0.354 -0.868 -1.363

Structure: N=CC(F)F

26
C12H11NO2
C -1.482 -0.896 0.812
C -1.813 1.597 -0.776
H 3.293 -0.035 1.206
C 0.182 2.159 -2.623
C 0.100 -2.231 2.030
H -2.914 3.180 -1.709
O 2.365 -1.836 1.669
H -2.506 -0.670 0.562
H 0.369 -3.007 2.733
H 0.960 2.373 -3.342
C -0.630 0.854 -0.756
H 1.287 0.584 -1.659
H 3.323 -1.252 -0.078
C 3.383 -1.099 0.997
C -1.997 2.608 -1.711
H 4.318 -1.488 1.385
H -1.144 3.677 -3.367
C -0.418 -0.233 0.227
C 1.096 -1.503 1.369
O -2.267 -2.546 2.287
C 0.369 1.152 -1.685
C -1.207 -1.911 1.731
N 0.869 -0.542 0.499
H -2.585 1.404 -0.045
C -1.001 2.890 -2.640
H -1.948 -3.229 2.882

Structure: COc1cc(O)cc(-c2ccccc2)n1

25
C8H11NO3S2
C 0.685 0.678 1.467
H -1.758 -0.403 -0.641
S -0.296 2.051 -0.682
H 0.223 0.972 -2.561
C -1.049 -0.426 0.174
N 0.655 1.661 -1.959
C -0.219 0.668 0.412
C -0.071 -1.528 2.071
O -3.009 -2.457 0.005
H 2.286 0.553 -1.145
H -2.124 -3.183 1.738
C 0.755 -0.436 2.298
H 1.296 1.552 1.642
H -0.023 -2.384 2.733
S 2.959 1.231 -3.280
H 1.442 -0.442 3.132
H 2.458 2.316 -1.185
O -1.621 2.131 -1.199
C -1.859 -2.738 0.775
O 0.339 3.147 -0.028
H -1.308 -3.490 0.211
C 2.077 1.456 -1.725
H -3.562 -1.848 0.499
C -0.978 -1.534 1.009
H 2.702 2.454 -3.759

Structure: O=S(=O)(NCS)c1cccc(CO)c1

20
C6H11O2P
H -2.423 -1.664 -0.216
C -1.466 -1.781 -0.719
H 0.686 2.513 1.706
H 2.098 2.478 0.634
H -0.619 3.078 -0.353
H 0.255 -0.513 -1.953
O 0.593 -2.869 -0.330
H 1.182 -3.147 0.382
H -1.280 0.913 0.670
C -0.475 -2.297 0.270
C -0.452 0.837 -0.038
P -1.024 -0.141 -1.479
H 0.598 2.252 -1.343
C 0.086 2.251 -0.379
O -0.571 -2.212 1.467
C 0.877 0.571 0.720
C 1.089 2.099 0.784
H 0.815 0.021 1.654
H -1.578 -2.484 -1.543
H 1.608 0.095 0.065

Structure: O=C(O)C[P@@H]C1CCC1